Distorted molecules, computed positions (Å) and forces (eV/Å, ±0.009). Atoms in the order of the SMILES, hydrogens last

COCC/N=C(/COc1ccccc1)OC

Energy above the relaxed shape: 2.873 eV

{"atoms": ["C", "O", "C", "C", "N", "C", "C", "O", "C", "C", "C", "C", "C", "C", "O", "C", "H", "H", "H", "H", "H", "H", "H", "H", "H", "H", "H", "H", "H", "H", "H", "H", "H"],
 "positions": [[-4.336, 2.156, 1.05], [-3.054, 1.948, 0.477], [-2.078, 2.599, 1.169], [-0.696, 2.197, 0.619], [-0.395, 0.873, 0.908], [-0.559, 0.099, -0.017], [-0.406, -1.453, 0.224], [0.591, -2.108, -0.554], [1.965, -1.851, -0.335], [2.42, -1.02, 0.556], [3.712, -0.88, 0.835], [4.674, -1.502, -0.105], [4.144, -2.352, -1.026], [2.788, -2.465, -1.19], [-0.677, 0.385, -1.367], [-1.343, -0.526, -2.214], [-4.488, 1.908, 2.076], [-4.6, 3.252, 0.999], [-5.084, 1.687, 0.4], [-2.142, 3.682, 1.172], [-2.112, 2.291, 2.28], [-0.044, 2.742, 1.109], [-0.718, 2.433, -0.421], [-0.047, -1.509, 1.333], [-1.298, -2.043, 0.071], [1.707, -0.483, 1.284], [4.196, -0.168, 1.512], [5.668, -1.274, 0.085], [4.91, -2.87, -1.764], [2.376, -3.212, -2.032], [-1.513, -0.049, -3.153], [-2.484, -0.723, -1.815], [-0.939, -1.423, -2.23]],
 "forces": [[-0.805, 1.97, -1.889], [-1.589, -0.626, -0.147], [1.791, -0.675, 2.565], [-3.785, 0.165, -1.208], [-0.306, 0.179, 1.786], [0.257, -5.657, -3.623], [2.127, 0.928, 2.687], [0.596, 0.351, -0.314], [-4.65, -1.789, -2.697], [-2.465, 3.845, 6.032], [5.394, -0.016, -2.376], [-3.325, 1.093, 2.999], [3.179, -0.958, -2.639], [-0.1, -3.854, -3.558], [0.027, 1.057, 0.835], [-5.492, 3.122, 2.049], [0.49, -0.796, 0.787], [0.382, -0.724, 0.015], [0.399, -0.241, 0.346], [-0.334, 0.396, -0.364], [0.059, 0.35, -1.286], [3.295, 3.161, 2.149], [0.247, 0.193, -0.815], [-1.137, -0.036, -1.696], [-0.285, 0.192, 0.005], [0.941, -0.831, -1.421], [-0.876, -0.323, 0.118], [1.771, -0.072, -0.156], [-1.932, 0.937, 1.492], [0.797, 1.92, 2.117], [0.466, 0.182, -0.599], [2.497, 0.574, -0.715], [2.366, -4.015, -0.477]]}

C=C[C@@H](Cc1ccccc1)O/C=C/NC(C)=O

Energy above the relaxed shape: 0.616 eV

{"atoms": ["C", "C", "C", "C", "C", "C", "C", "C", "C", "C", "O", "C", "C", "N", "C", "C", "O", "H", "H", "H", "H", "H", "H", "H", "H", "H", "H", "H", "H", "H", "H", "H", "H", "H"],
 "positions": [[-0.959, -3.084, 0.823], [0.226, -2.542, 0.488], [0.574, -1.125, 0.605], [1.603, -0.925, 1.696], [1.914, 0.563, 1.946], [2.943, 1.192, 1.299], [3.127, 2.553, 1.477], [2.347, 3.3, 2.36], [1.306, 2.63, 3.07], [1.051, 1.276, 2.801], [1.15, -0.596, -0.583], [0.258, -0.294, -1.549], [-1.072, -0.513, -1.619], [-1.817, -0.109, -2.718], [-3.201, -0.362, -2.768], [-3.888, 0.055, -3.985], [-3.781, -0.884, -1.817], [-1.138, -4.182, 0.726], [-1.769, -2.496, 1.253], [1.039, -3.199, 0.128], [-0.287, -0.551, 0.899], [1.274, -1.365, 2.632], [2.534, -1.384, 1.358], [3.531, 0.686, 0.601], [3.956, 3.068, 0.943], [2.504, 4.324, 2.502], [0.685, 3.202, 3.722], [0.313, 0.834, 3.356], [0.791, 0.175, -2.439], [-1.603, -0.964, -0.803], [-1.413, 0.333, -3.525], [-4.769, 0.643, -3.727], [-3.223, 0.715, -4.639], [-4.182, -0.809, -4.556]],
 "forces": [[0.344, -0.719, 0.017], [-0.336, -1.806, -0.396], [0.453, 0.508, 0.782], [1.144, 1.239, 0.051], [-1.693, -1.357, 0.469], [-0.636, 1.142, 0.421], [1.042, 1.345, -0.058], [-1.06, -2.4, 0.261], [1.013, 0.011, -1.606], [2.621, 1.968, -0.689], [-0.415, -0.161, 0.322], [0.268, 0.762, -2.382], [1.528, 0.237, 0.708], [-2.156, -0.332, -0.407], [1.465, -0.452, 2.249], [0.535, 1.816, -1.747], [0.427, 0.335, -0.85], [0.227, 1.123, 0.13], [0.148, -0.033, -0.279], [-0.544, 0.403, 0.104], [-0.661, 0.421, -0.147], [-0.069, -0.265, -0.069], [-0.049, -0.307, 0.2], [0.865, -0.857, -0.837], [-0.737, -0.47, 0.364], [0.282, 1.277, 0.166], [-0.337, 0.12, 0.44], [-1.778, -1.375, 0.967], [-0.721, -0.622, 1.28], [-0.398, -0.07, -0.198], [0.279, -0.065, 0.205], [0.021, -0.203, -0.008], [-0.884, -0.922, 0.748], [-0.191, -0.292, -0.21]]}